Calculated reaction enthalpies from bond strengths (isolated molecules, 298.15 K, bond dissociation enthalpies in kJ/mol, ±2 kJ/mol):

CCCC(=O)N=[N+]=[N-] + hydrogen peroxide (OO) -> ethanol (CCO) + [N-]=[N+]=NC(=O)CO
Broken: C-C in CCCC(=O)N=[N+]=[N-] 354.8, O-O in hydrogen peroxide (OO) 209.5
Formed: C-O in ethanol (CCO) 392.7, C-O in [N-]=[N+]=NC(=O)CO 374.8
ΔH = 564.3 - 767.5 = -203.2 kJ/mol